# Geometry and vibrations of CN[C@@H]1CN([C@H](C)c2nnco2)CN[C@H]1P(C)C, C11H22N5OP, computed (isolated molecules, Å, at the energy minimum)

40
CN[C@@H]1CN([C@H](C)c2nnco2)CN[C@H]1P(C)C
N -0.6820 0.8374 0.9999
H 4.2649 3.4976 -1.3616
N 4.0599 1.3670 1.0109
H -2.2986 -3.2841 -2.7230
H 2.5361 -2.2856 1.1323
H -0.6441 1.5882 0.3198
H 0.8844 -1.6717 -1.4478
H 0.6237 -0.4318 1.9606
N 4.5337 2.6034 0.5441
H -4.6076 1.4542 1.9995
H 2.9894 -0.8734 2.1046
H -2.7818 -1.8071 -1.0215
C 3.1108 -1.3612 1.1405
H -4.0574 2.4230 -0.6932
C 0.6658 0.3482 1.1876
C 2.6560 -0.4534 -0.0004
H -2.4811 2.6558 0.0715
C -1.5611 -0.2150 0.4959
C 4.1088 2.6951 -0.6648
H -2.8650 1.5347 2.3668
H 4.1645 -1.6075 1.0260
H -1.6086 -0.9962 1.2651
H -2.6122 1.8394 -1.5070
C 3.3965 0.8435 0.0375
C -1.0101 -0.8729 -0.7763
C -3.0794 1.9716 -0.5311
H 2.9043 -0.9269 -0.9535
H 0.4126 -2.1238 0.2008
H -1.0002 -0.1183 -1.5819
C 0.4372 -1.2966 -0.5258
H -1.6397 -1.7197 -3.2389
P -3.3234 0.3417 0.2829
H -0.5807 -2.9651 -2.5638
H 1.2993 1.1565 1.5520
N 1.2224 -0.1639 -0.0623
N -1.8019 -2.0391 -1.1284
C -1.5687 -2.5141 -2.4840
H -3.7811 0.0373 2.6447
C -3.6685 0.9020 1.9923
O 3.3830 1.6307 -1.0700

Vibrational wavenumbers, cm⁻¹: 19, 40, 42, 48, 80, 83, 125, 152, 155, 174, 186, 196, 220, 223, 238, 245, 264, 271, 282, 310, 319, 371, 415, 450, 456, 486, 506, 522, 620, 658, 687, 701, 731, 754, 782, 816, 822, 835, 860, 886, 890, 909, 950, 952, 968, 970, 980, 994, 1001, 1031, 1071, 1080, 1102, 1110, 1135, 1140, 1149, 1156, 1174, 1190, 1205, 1213, 1232, 1248, 1265, 1296, 1302, 1312, 1326, 1331, 1355, 1368, 1377, 1393, 1413, 1419, 1430, 1462, 1464, 1470, 1481, 1485, 1496, 1498, 1500, 1504, 1510, 1513, 1516, 1531, 1561, 1615, 2916, 2949, 2969, 2970, 3004, 3028, 3035, 3046, 3056, 3069, 3082, 3093, 3116, 3122, 3126, 3126, 3131, 3134, 3145, 3297, 3506, 3507
Zero-point energy: 215.1 kcal/mol
Entropy at 298.15 K (vibrations below 60 cm^-1 counted as 60): 598.2 J/(mol K)
Rotational constants (GHz): 0.613, 0.205, 0.181